## Bond dissociation enthalpies of O=C(O)Cc1cnn[nH]1 (computed, isolated molecules, 298.15 K, ±0.5 kcal/mol)

| bond | radicals formed | bond dissociation enthalpy (kcal/mol) |
| --- | --- | --- |
| C-C | O=[C]O + [CH2]c1cnn[nH]1 | 81.4 |
| C-H | O=C(O)[CH]c1cnn[nH]1 + hydrogen atom ([H]) | 81.7 |
| N-H | O=C(O)CC1=CN=N[N]1 + hydrogen atom ([H]) | 106.7 |
| C-C | [CH2]C(=O)O + [c]1cnn[nH]1 | 108.8 |
| C-O | O=[C]Cc1cnn[nH]1 + hydroxyl radical ([OH]) | 111.0 |
| O-H | [O]C(=O)Cc1cnn[nH]1 + hydrogen atom ([H]) | 112.2 |
| C-H | O=C(O)Cc1[c]nn[nH]1 + hydrogen atom ([H]) | 119.5 |